# Conformers of Clc1ccc([C@@H](Br)Cc2ccncc2)cc1 (calculated, isolated molecules, atoms numbered as in the SMILES, hydrogens last, ±0.4 kJ/mol)

conformer: shape, ΔE (kJ/mol)
- 1: C4-C5-C6-Br7 -56°; C5-C6-C8-C9 63°; C6-C8-C9-C10 -93°, 0.00
- 2: C4-C5-C6-Br7 125°; C5-C6-C8-C9 63°; C6-C8-C9-C10 87°, 0.08
- 3: C4-C5-C6-Br7 120°; C5-C6-C8-C9 174°; C6-C8-C9-C10 107°, 4.49
- 4: C4-C5-C6-Br7 138°; C5-C6-C8-C9 -56°; C6-C8-C9-C10 90°, 4.59